Conformers (calculated, gas phase, atoms numbered as in the SMILES, hydrogens last, from a machine-learned potential, ±0.4 kJ/mol)

O=S(=O)(Nc1cnncn1)c1nccs1

conformer	shape	ΔE (kJ/mol)
1	O1-S2-N4-C5 -55°; S2-N4-C5-C6 28°; O1-S2-C11-N12 168°	0.00
2	O1-S2-N4-C5 56°; S2-N4-C5-C6 -30°; O1-S2-C11-N12 -166°	0.04
3	O1-S2-N4-C5 177°; S2-N4-C5-C6 -14°; O1-S2-C11-N12 178°	0.38
4	O1-S2-N4-C5 60°; S2-N4-C5-C6 173°; O1-S2-C11-N12 -165°	7.79

O=[N+]([O-])C[C@H](O)CCl

conformer	shape	ΔE (kJ/mol)
1	O1-N2-C4-C5 -167°; N2-C4-C5-O6 -69°; C4-C5-O6-H12 65°; C4-C5-C7-Cl8 -66°; hydrogen bond O6-H···O3 2.11 Å	0.00
2	O1-N2-C4-C5 -41°; N2-C4-C5-O6 70°; C4-C5-O6-H12 -51°; C4-C5-C7-Cl8 -60°; hydrogen bond O6-H···O1 2.03 Å	0.34
3	O1-N2-C4-C5 71°; N2-C4-C5-O6 -171°; C4-C5-O6-H12 -81°; C4-C5-C7-Cl8 67°	4.33
4	O1-N2-C4-C5 128°; N2-C4-C5-O6 -64°; C4-C5-O6-H12 178°; C4-C5-C7-Cl8 179°	6.35
5	O1-N2-C4-C5 -112°; N2-C4-C5-O6 59°; C4-C5-O6-H12 -177°; C4-C5-C7-Cl8 -175°	7.47

CC(C)[C@](N)(CS(C)(=O)=O)c1ccnnc1

conformer	shape	ΔE (kJ/mol)
1	C1-C2-C4-N5 -61°; C2-C4-N5-H24 -173°; C2-C4-C6-S7 -175°; C4-C6-S7-C8 84°; C2-C4-C11-C12 -130°; hydrogen bond N5-H···O9 2.09 Å	0.00
2	C1-C2-C4-N5 64°; C2-C4-N5-H24 -175°; C2-C4-C6-S7 -169°; C4-C6-S7-C8 -162°; C2-C4-C11-C12 -124°; hydrogen bond N5-H···O9 2.12 Å	5.64
3	C1-C2-C4-N5 179°; C2-C4-N5-H24 43°; C2-C4-C6-S7 166°; C4-C6-S7-C8 -94°; C2-C4-C11-C12 115°; hydrogen bond N5-H···O9 2.28 Å	7.05
4	C1-C2-C4-N5 -59°; C2-C4-N5-H24 -162°; C2-C4-C6-S7 171°; C4-C6-S7-C8 73°; C2-C4-C11-C12 74°; hydrogen bond N5-H···O10 2.04 Å	10.39

COC(=O)N(C)c1cc2c(S)cccc2nc1OC(F)(F)F

conformer	shape	ΔE (kJ/mol)
1	C1-O2-C3-O4 1°; O2-C3-N5-C6 -2°; C3-N5-C7-C8 52°; C9-C10-S11-H30 -53°; N16-C17-O18-C19 0°	0.00
2	C1-O2-C3-O4 6°; O2-C3-N5-C6 -171°; C3-N5-C7-C8 -118°; C9-C10-S11-H30 59°; N16-C17-O18-C19 15°	1.05
3	C1-O2-C3-O4 -1°; O2-C3-N5-C6 -178°; C3-N5-C7-C8 62°; C9-C10-S11-H30 -53°; N16-C17-O18-C19 0°	1.23
4	C1-O2-C3-O4 -1°; O2-C3-N5-C6 13°; C3-N5-C7-C8 -118°; C9-C10-S11-H30 179°; N16-C17-O18-C19 10°	4.46

C1CSC[C@H]2NCC[C@]2(SC[C@H]2CSCN[C@@H]3CNCC[C@H]23)C1

conformer	shape	ΔE (kJ/mol)
1	C8-C9-S10-C11 -52°; C9-S10-C11-C12 -151°; S10-C11-C12-C13 66°; N16 on C17 axial; C12 on C22 equatorial	0.00
2	C8-C9-S10-C11 -70°; C9-S10-C11-C12 147°; S10-C11-C12-C13 157°; N16 on C17 axial; C12 on C22 equatorial	1.12
3	C8-C9-S10-C11 51°; C9-S10-C11-C12 -174°; S10-C11-C12-C13 73°; N16 on C17 axial; C12 on C22 equatorial	4.95
4	C8-C9-S10-C11 51°; C9-S10-C11-C12 167°; S10-C11-C12-C13 173°; N16 on C17 axial; C12 on C22 equatorial	5.81
5	C8-C9-S10-C11 60°; C9-S10-C11-C12 -85°; S10-C11-C12-C13 172°; N16 on C17 axial; C12 on C22 equatorial	12.06

B(CCc1ccccc1)c1ccncc1

conformer	shape	ΔE (kJ/mol)
1	C10-B1-C2-C3 -107°; B1-C2-C3-C4 62°; C2-C3-C4-C5 -90°; C2-B1-C10-C11 10°	0.00
2	C10-B1-C2-C3 -107°; B1-C2-C3-C4 64°; C2-C3-C4-C5 -89°; C2-B1-C10-C11 11°	0.05
3	C10-B1-C2-C3 -107°; B1-C2-C3-C4 59°; C2-C3-C4-C5 -92°; C2-B1-C10-C11 -176°	0.08
4	C10-B1-C2-C3 147°; B1-C2-C3-C4 -65°; C2-C3-C4-C5 -79°; C2-B1-C10-C11 -5°	1.63
5	C10-B1-C2-C3 -180°; B1-C2-C3-C4 -180°; C2-C3-C4-C5 -89°; C2-B1-C10-C11 180°	3.78